## Calculated reaction thermochemistry (isolated molecules, 298.15 K, from a machine-learned potential, ±4 kJ/mol)

reaction: reaction enthalpy (kJ/mol)
CC(=O)COC(=O)c1cccc(S)c1 + methane, C → ethane, CC + O=CCOC(=O)c1cccc(S)c1: 45
CC(=O)COC(=O)c1cccc([N+](=O)[O-])c1 + methanol, CO → COC(C)(O)COC(=O)c1cccc([N+](=O)[O-])c1: -46